**Calculated electron affinities of radicals (gas phase, 298.15 K, from a machine-learned potential, ±0.4 kcal/mol)**

radical: anion; electron affinity (kcal/mol)
[O]CCO[SiH2]C1CC1: [O-]CCO[SiH2]C1CC1; 49.4
[O]B(O)CO[SiH2][SiH3]: [O-]B(O)CO[SiH2][SiH3]; 81.0